## Enthalpies of homolysis (computed, gas phase, 298.15 K, ±2 kJ/mol)

### NC(C(=O)NCBr)C(F)(F)F

bond,radicals formed,enthalpy of homolysis (kJ/mol)
C-Br,[CH2]NC(=O)C(N)C(F)(F)F + [Br],267
C-C,N[CH]C(F)(F)F + O=[C]NCBr,333
C-H,N[C](C(=O)NCBr)C(F)(F)F + [H],344
C-C,N[CH]C(=O)NCBr + F[C](F)F,348
C-N,[NH2] + O=C([CH]C(F)(F)F)NCBr,362
C-H,NC(C(=O)N[CH]Br)C(F)(F)F + [H],401
C-N,[NH]C(=O)C(N)C(F)(F)F + [CH2]Br,410
C-N,NC([C]=O)C(F)(F)F + [NH]CBr,413
N-H,[NH]C(C(=O)NCBr)C(F)(F)F + [H],431
N-H,NC(C(=O)[N]CBr)C(F)(F)F + [H],468
C-F,NC([C](F)F)C(=O)NCBr + [F],526

### O=CCOC(=O)CCc1ccccc1

bond,radicals formed,enthalpy of homolysis (kJ/mol)
C-C,[CH2]C(=O)OCC=O + [CH2]c1ccccc1,313
C-O,[CH2]C=O + [O]C(=O)CCc1ccccc1,337
C-C,[CH]=O + [CH2]OC(=O)CCc1ccccc1,340
C-H,O=CCOC(=O)C[CH]c1ccccc1 + [H],373
C-H,O=C[CH]OC(=O)CCc1ccccc1 + [H],374
C-H,O=[C]COC(=O)CCc1ccccc1 + [H],375
C-H,O=CCOC(=O)[CH]Cc1ccccc1 + [H],398
C-C,O=[C]OCC=O + [CH2]Cc1ccccc1,404
C-O,[O]CC=O + O=[C]CCc1ccccc1,420
C-C,[CH2]CC(=O)OCC=O + [c]1ccccc1,432
C-H,O=CCOC(=O)CCc1[c]cccc1 + [H],470
C-H,O=CCOC(=O)CCc1c[c]ccc1 + [H],471
C-H,O=CCOC(=O)CCc1cc[c]cc1 + [H],472

### COc1ccc(-c2ccccc2)cn1

bond,radicals formed,enthalpy of homolysis (kJ/mol)
C-O,[CH3] + [O]c1ccc(-c2ccccc2)cn1,296
C-H,[CH2]Oc1ccc(-c2ccccc2)cn1 + [H],411
C-O,C[O] + [c]1ccc(-c2ccccc2)cn1,438
C-H,COc1ccc(-c2ccccc2)[c]n1 + [H],450
C-H,COc1c[c]c(-c2ccccc2)cn1 + [H],470
C-H,COc1ccc(-c2[c]cccc2)cn1 + [H],471
C-H,COc1ccc(-c2c[c]ccc2)cn1 + [H],471
C-H,COc1ccc(-c2cc[c]cc2)cn1 + [H],473
C-H,COc1[c]cc(-c2ccccc2)cn1 + [H],479
C-C,COc1cc[c]cn1 + [c]1ccccc1,500

### C[Si](C)(C)C(Cl)CCCl

bond,radicals formed,enthalpy of homolysis (kJ/mol)
C-Cl,C[Si](C)(C)[CH]CCCl + [Cl],347
C-C,C[Si](C)(C)[CH]Cl + [CH2]CCl,353
C-Cl,[CH2]CC(Cl)[Si](C)(C)C + [Cl],359
C-C,[CH2]C(Cl)[Si](C)(C)C + [CH2]Cl,367
C-Si,C[Si](C)C + Cl[CH]CCCl,369
C-H,C[Si](C)(C)[C](Cl)CCCl + [H],385
C-Si,[CH3] + C[Si](C)C(Cl)CCCl,388
C-H,C[Si](C)(C)C(Cl)[CH]CCl + [H],406
C-H,C[Si](C)(C)C(Cl)C[CH]Cl + [H],411
C-H,[CH2][Si](C)(C)C(Cl)CCCl + [H],425

### CC(C)C=CC=Nc1ccco1

bond,radicals formed,enthalpy of homolysis (kJ/mol)
C-C,[CH3] + C[CH]C=CC=Nc1ccco1,275
C-H,C[C](C)C=CC=Nc1ccco1 + [H],312
C-H,CC(C)C=[C]C=Nc1ccco1 + [H],409
C-H,CC(C)C=C[C]=Nc1ccco1 + [H],422
C-C,C[CH]C + [CH]=CC=Nc1ccco1,423
C-H,[CH2]C(C)C=CC=Nc1ccco1 + [H],427
C-N,CC(C)C=CC=[N] + [c]1ccco1,432
C-H,CC(C)[C]=CC=Nc1ccco1 + [H],456
C-C,[CH]=CC(C)C + [CH]=Nc1ccco1,459
C-H,CC(C)C=CC=Nc1cc[c]o1 + [H],497
C-H,CC(C)C=CC=Nc1c[c]co1 + [H],501
C-H,CC(C)C=CC=Nc1[c]cco1 + [H],505

### CC(=O)NCC(O)C(O)C(C)=O

bond,radicals formed,enthalpy of homolysis (kJ/mol)
C-C,CC(=O)NC[CH]O + CC(=O)[CH]O,293
C-C,CC(=O)NCC(O)[CH]O + C[C]=O,346
C-H,CC(=O)NCC(O)[C](O)C(C)=O + [H],347
C-C,[CH2]NC(C)=O + CC(=O)C(O)[CH]O,352
C-C,CC(=O)NCC(O)C(O)[C]=O + [CH3],362
C-C,[CH3] + CC(=O)C(O)C(O)CN[C]=O,382
C-O,CC(=O)[CH]C(O)CNC(C)=O + [OH],385
C-H,CC(=O)NC[C](O)C(O)C(C)=O + [H],388
C-H,[CH2]C(=O)C(O)C(O)CNC(C)=O + [H],402
C-H,CC(=O)N[CH]C(O)C(O)C(C)=O + [H],404
C-H,[CH2]C(=O)NCC(O)C(O)C(C)=O + [H],415
C-N,C[C]=O + CC(=O)C(O)C(O)C[NH],417
C-O,CC(=O)NC[CH]C(O)C(C)=O + [OH],417
C-N,CC([NH])=O + [CH2]C(O)C(O)C(C)=O,421
N-H,CC(=O)[N]CC(O)C(O)C(C)=O + [H],458
O-H,CC(=O)NCC(O)C([O])C(C)=O + [H],461
O-H,CC(=O)NCC([O])C(O)C(C)=O + [H],462

### CCC(N)C(=O)NC[N+](=O)[O-]

bond,radicals formed,enthalpy of homolysis (kJ/mol)
C-N,[CH2]NC(=O)C(N)CC + O=[N+][O-],233
C-C,[CH2]C + N[CH]C(=O)NC[N+](=O)[O-],303
C-H,CC[C](N)C(=O)NC[N+](=O)[O-] + [H],343
C-N,CC[CH]C(=O)NC[N+](=O)[O-] + [NH2],347
C-C,CC[CH]N + O=[C]NC[N+](=O)[O-],363
C-H,CCC(N)C(=O)N[CH][N+](=O)[O-] + [H],370
C-C,[CH3] + [CH2]C(N)C(=O)NC[N+](=O)[O-],378
C-N,CCC(N)[C]=O + [NH]C[N+](=O)[O-],411
C-H,C[CH]C(N)C(=O)NC[N+](=O)[O-] + [H],412
C-N,CCC(N)C([NH])=O + [CH2][N+](=O)[O-],417
N-H,CCC([NH])C(=O)NC[N+](=O)[O-] + [H],421
C-H,[CH2]CC(N)C(=O)NC[N+](=O)[O-] + [H],424
N-H,CCC(N)C(=O)[N]C[N+](=O)[O-] + [H],473